## Conformers, computed (gas phase, atoms numbered as in the SMILES, hydrogens last, ±0.004 eV)

### CSCC(=O)/C=C(\O)[C@@H]1CO1

conformer,shape,relative energy (eV)
1,C1-S2-C3-C4 -66°; S2-C3-C4-O5 99°; C3-C4-C6-C7 179°; C6-C7-O8-H18 0°; C6-C7-C9-C10 63°; hydrogen bond O8-H···O5 1.66 Å,0.000
2,C1-S2-C3-C4 67°; S2-C3-C4-O5 -98°; C3-C4-C6-C7 -179°; C6-C7-O8-H18 -1°; C6-C7-C9-C10 64°; hydrogen bond O8-H···O5 1.66 Å,0.010
3,C1-S2-C3-C4 178°; S2-C3-C4-O5 117°; C3-C4-C6-C7 179°; C6-C7-O8-H18 0°; C6-C7-C9-C10 59°; hydrogen bond O8-H···O5 1.66 Å,0.107

### CSCC(=O)/C=C(\O)CF

conformer,shape,relative energy (eV)
1,C1-S2-C3-C4 65°; S2-C3-C4-O5 -101°; C3-C4-C6-C7 -178°; C6-C7-O8-H17 0°; C6-C7-C9-F10 1°; hydrogen bond O8-H···O5 1.66 Å,0.000
2,C1-S2-C3-C4 -66°; S2-C3-C4-O5 98°; C3-C4-C6-C7 179°; C6-C7-O8-H17 0°; C6-C7-C9-F10 0°; hydrogen bond O8-H···O5 1.66 Å,0.000

### CSCC(=O)/C=C(\O)Cl

conformer,shape,relative energy (eV)
1,C1-S2-C3-C4 -66°; S2-C3-C4-O5 99°; C3-C4-C6-C7 179°; C6-C7-O8-H16 0°; hydrogen bond O8-H···O5 1.60 Å,0.000
2,C1-S2-C3-C4 177°; S2-C3-C4-O5 125°; C3-C4-C6-C7 -179°; C6-C7-O8-H16 0°; hydrogen bond O8-H···O5 1.60 Å,0.106

### CSCC(=O)/C=C(/O)c1ccc(C#N)cc1

conformer,shape,relative energy (eV)
1,C1-S2-C3-C4 68°; S2-C3-C4-O5 -101°; C3-C4-C6-C7 -178°; C6-C7-O8-H23 4°; C6-C7-C9-C10 45°,0.000
2,C1-S2-C3-C4 -66°; S2-C3-C4-O5 102°; C3-C4-C6-C7 -180°; C6-C7-O8-H23 171°; C6-C7-C9-C10 127°,0.007
3,C1-S2-C3-C4 -69°; S2-C3-C4-O5 97°; C3-C4-C6-C7 169°; C6-C7-O8-H23 170°; C6-C7-C9-C10 127°,0.007
4,C1-S2-C3-C4 -70°; S2-C3-C4-O5 95°; C3-C4-C6-C7 163°; C6-C7-O8-H23 169°; C6-C7-C9-C10 128°,0.008
5,C1-S2-C3-C4 -67°; S2-C3-C4-O5 94°; C3-C4-C6-C7 -8°; C6-C7-O8-H23 -180°; C6-C7-C9-C10 -93°,0.069